# Calculated bonds broken and formed (isolated molecules, 298.15 K, bond dissociation enthalpies in kcal/mol, from a machine-learned potential, ±0.5 kcal/mol)

O=C(CC1CC1)OCO + OO -> O=C(CC1CC1)OO + OCO: ΔH -1.5 kcal/mol
  broken: O-C in O=C(CC1CC1)OCO 92.8, O-O in OO 50.1
  formed: O-O in O=C(CC1CC1)OO 45.7, C-O in OCO 98.7